Reaction energies, computed (gas phase, 298.15 K, ±3 kJ/mol):

reaction: ΔH (kJ/mol)
ClCOc1ccc(Cl)cc1 + hydrogen chloride, Cl ⇌ ClCOc1ccccc1 + chlorine, ClCl: 120
OCOc1ccccc1 + hydrogen chloride, Cl ⇌ ClCOc1ccccc1 + water, O: 0
COC(=O)C(Cl)NC(=O)CO[N+](=O)[O-] + hydrogen chloride, Cl ⇌ COC(=O)CNC(=O)CO[N+](=O)[O-] + chlorine, ClCl: 107
COC(=O)CNC(=O)CO + nitric acid, O[N+](=O)[O-] ⇌ COC(=O)CNC(=O)CO[N+](=O)[O-] + water, O: -7
CCN1CCC(C(N)=O)CC1=O ⇌ CCN1CCC(C#N)CC1=O + water, O: 78
hydrogen cyanide, C#N + CCN1CCC(C)CC1=O ⇌ CCN1CCC(C#N)CC1=O + methane, C: -31